Proton affinities (calculated, gas phase, 298.15 K, ±0.02 eV):

**C=Cc1ccc2nc(-c3ccccc3)[nH]c2c1**

ion formed: atom, proton affinity (eV)
C=Cc1ccc2[nH+]c(-c3ccccc3)[nH]c2c1: N, 10.143

**C=Cc1ccc2nc(Br)[nH]c2c1**

C=Cc1ccc2[nH+]c(Br)[nH]c2c1: N, 9.721

**C=Cc1ccc2nc(C#N)[nH]c2c1**

C=Cc1ccc2[nH+]c(C#N)[nH]c2c1: N, 9.344
C=Cc1ccc2nc(C#[NH+])[nH]c2c1: N, 8.250

**C=Cc1ccc2nc(C(=O)O)[nH]c2c1**

C=Cc1ccc2[nH+]c(C(=O)O)[nH]c2c1: N, 9.639
C=Cc1ccc2nc(C(O)=[OH+])[nH]c2c1: O, 8.724
C=Cc1ccc2nc(C(=O)[OH2+])[nH]c2c1: O, 7.874